## Conformers, calculated (gas phase, atoms numbered as in the SMILES, hydrogens last, ±0.004 eV)

### COC(=O)c1cccc(C#C[C@]2(NN)CC[C@@H](C(C)C)CC2)n1

conformer  shape                                                                                                                                                                relative energy (eV)
1          C1-O2-C3-O4 0°; O2-C3-C5-C6 -179°; C11-C12-N13-N14 51°; C12-N13-N14-H31 84°; C16-C17-C18-C19 58°; C11 on C12 equatorial; N13 on C12 axial; C18 on C17 equatorial     0.000
2          C1-O2-C3-O4 0°; O2-C3-C5-C6 -179°; C11-C12-N13-N14 -51°; C12-N13-N14-H31 -84°; C16-C17-C18-C19 -55°; C11 on C12 axial; N13 on C12 equatorial; C18 on C17 axial       0.041
3          C1-O2-C3-O4 0°; O2-C3-C5-C6 -180°; C11-C12-N13-N14 -57°; C12-N13-N14-H31 -161°; C16-C17-C18-C19 57°; C11 on C12 equatorial; N13 on C12 axial; C18 on C17 equatorial  0.067
4          C1-O2-C3-O4 0°; O2-C3-C5-C6 1°; C11-C12-N13-N14 57°; C12-N13-N14-H31 -80°; C16-C17-C18-C19 -168°; C11 on C12 equatorial; N13 on C12 axial; C18 on C17 equatorial     0.076
5          C1-O2-C3-O4 0°; O2-C3-C5-C6 1°; C11-C12-N13-N14 -57°; C12-N13-N14-H31 -159°; C16-C17-C18-C19 179°; C11 on C12 equatorial; N13 on C12 axial; C18 on C17 equatorial    0.100

### COC(=O)c1cccc(C#CC2CC2)c1

conformer  shape                              relative energy (eV)
1          C1-O2-C3-O4 0°; O2-C3-C5-C6 179°   0.000
2          C1-O2-C3-O4 0°; O2-C3-C5-C6 0°     0.004
3          C1-O2-C3-O4 0°; O2-C3-C5-C6 -179°  0.004
4          C1-O2-C3-O4 0°; O2-C3-C5-C6 0°     0.007
5          C1-O2-C3-O4 0°; O2-C3-C5-C6 0°     0.007

### COC(=O)c1cccc(C(=O)Nc2cccc3c2CCC3)c1

conformer  shape                                                                                            relative energy (eV)
1          C1-O2-C3-O4 0°; O2-C3-C5-C6 180°; C8-C9-C10-O11 -24°; C9-C10-N12-C13 180°; C10-N12-C13-C14 -10°  0.000
2          C1-O2-C3-O4 0°; O2-C3-C5-C6 179°; C8-C9-C10-O11 5°; C9-C10-N12-C13 -179°; C10-N12-C13-C14 0°     0.008
3          C1-O2-C3-O4 0°; O2-C3-C5-C6 180°; C8-C9-C10-O11 -152°; C9-C10-N12-C13 179°; C10-N12-C13-C14 9°   0.020
4          C1-O2-C3-O4 0°; O2-C3-C5-C6 -4°; C8-C9-C10-O11 149°; C9-C10-N12-C13 180°; C10-N12-C13-C14 -13°   0.046

### COC(=O)c1cccc(C(=O)Oc2cnccn2)c1

conformer  shape                                                                                            relative energy (eV)
1          C1-O2-C3-O4 0°; O2-C3-C5-C6 180°; C8-C9-C10-O11 -2°; C9-C10-O12-C13 180°; C10-O12-C13-C14 54°    0.000
2          C1-O2-C3-O4 0°; O2-C3-C5-C6 179°; C8-C9-C10-O11 1°; C9-C10-O12-C13 -176°; C10-O12-C13-C14 -94°   0.002
3          C1-O2-C3-O4 0°; O2-C3-C5-C6 179°; C8-C9-C10-O11 174°; C9-C10-O12-C13 179°; C10-O12-C13-C14 54°   0.004
4          C1-O2-C3-O4 0°; O2-C3-C5-C6 -2°; C8-C9-C10-O11 2°; C9-C10-O12-C13 -179°; C10-O12-C13-C14 -58°    0.012
5          C1-O2-C3-O4 0°; O2-C3-C5-C6 0°; C8-C9-C10-O11 -177°; C9-C10-O12-C13 -179°; C10-O12-C13-C14 -59°  0.020

### COC(=O)c1cccc([C@@H](C)CCl)c1

conformer  shape                                                                        relative energy (eV)
1          C1-O2-C3-O4 0°; O2-C3-C5-C6 -2°; C8-C9-C10-C11 122°; C9-C10-C12-Cl13 172°    0.000
2          C1-O2-C3-O4 0°; O2-C3-C5-C6 179°; C8-C9-C10-C11 123°; C9-C10-C12-Cl13 173°   0.004
3          C1-O2-C3-O4 0°; O2-C3-C5-C6 0°; C8-C9-C10-C11 122°; C9-C10-C12-Cl13 64°      0.008
4          C1-O2-C3-O4 0°; O2-C3-C5-C6 1°; C8-C9-C10-C11 -58°; C9-C10-C12-Cl13 173°     0.009
5          C1-O2-C3-O4 0°; O2-C3-C5-C6 -180°; C8-C9-C10-C11 -58°; C9-C10-C12-Cl13 172°  0.010

### COC(=O)c1cccc(C(F)(F)F)c1C(F)F

conformer  shape                                                                        relative energy (eV)
1          C1-O2-C3-O4 6°; O2-C3-C5-C6 -128°; C8-C9-C10-F11 130°; C9-C14-C15-F16 -142°  0.000
2          C1-O2-C3-O4 2°; O2-C3-C5-C6 -57°; C8-C9-C10-F11 -129°; C9-C14-C15-F16 -102°  0.045
3          C1-O2-C3-O4 1°; O2-C3-C5-C6 29°; C8-C9-C10-F11 21°; C9-C14-C15-F16 79°       0.047
4          C1-O2-C3-O4 -6°; O2-C3-C5-C6 131°; C8-C9-C10-F11 97°; C9-C14-C15-F16 147°    0.074
5          C1-O2-C3-O4 1°; O2-C3-C5-C6 -41°; C8-C9-C10-F11 106°; C9-C14-C15-F16 132°    0.085